Computed enthalpies of isomers of C15H27N3S2 (isolated molecules, 298.15 K, ±0.013 eV)

isomer: ΔH relative to the lowest isomer listed (eV)
C1CCN[C@@H](/N=N/[C@H]2CC[C@@H]3CCCCS[C@H]3S2)CC1: 0.000
C1CCN[C@@H](/N=N/[C@H]2CC[C@H]3CCCCS[C@H]3S2)CC1: 0.222